Conformers (computed, isolated molecules, atoms numbered as in the SMILES, hydrogens last, ±0.4 kJ/mol):

**C=C(Br)/C=C\N**

| conformer | shape | ΔE (kJ/mol) |
| --- | --- | --- |
| 1 | C1-C2-C4-C5 -36°; C4-C5-N6-H11 -19° | 0.00 |
| 2 | C1-C2-C4-C5 -166°; C4-C5-N6-H11 -18° | 2.37 |
| 3 | C1-C2-C4-C5 -45°; C4-C5-N6-H11 14° | 6.23 |

**C=C(Br)/C=C/P(C)C**

| conformer | shape | ΔE (kJ/mol) |
| --- | --- | --- |
| 1 | C1-C2-C4-C5 180°; C4-C5-P6-C7 130° | 0.00 |
| 2 | C1-C2-C4-C5 -38°; C4-C5-P6-C7 19° | 9.95 |
| 3 | C1-C2-C4-C5 -38°; C4-C5-P6-C7 132° | 11.47 |
| 4 | C1-C2-C4-C5 -180°; C4-C5-P6-C7 -50° | 13.07 |

**C=C(Br)/C=C\P(C)C**

| conformer | shape | ΔE (kJ/mol) |
| --- | --- | --- |
| 1 | C1-C2-C4-C5 45°; C4-C5-P6-C7 159° | 0.00 |
| 2 | C1-C2-C4-C5 44°; C4-C5-P6-C7 -109° | 0.86 |
| 3 | C1-C2-C4-C5 -173°; C4-C5-P6-C7 77° | 3.08 |

**C=C(C#CC)/C=C/C**

| conformer | shape | ΔE (kJ/mol) |
| --- | --- | --- |
| 1 | C1-C2-C6-C7 180° | 0.00 |
| 2 | C1-C2-C6-C7 -36° | 13.09 |